Relaxed molecules, calculated positions (Å). Atoms in the order of the SMILES, hydrogens last

CC/C=C\C(=O)OC[N+](=O)[O-]

{"atoms": ["C", "C", "C", "C", "C", "O", "O", "C", "N", "O", "O", "H", "H", "H", "H", "H", "H", "H", "H", "H"],
 "positions": [[2.47, -1.55, -0.19], [2.13, -0.38, -1.11], [0.81, -0.6, -1.79], [-0.4, -0.19, -1.38], [-0.63, 0.58, -0.16], [0.15, 0.9, 0.69], [-1.96, 0.93, -0.08], [-2.32, 1.6, 1.07], [-2.49, 0.64, 2.23], [-2.27, -0.54, 2.05], [-2.85, 1.16, 3.27], [3.45, -1.41, 0.25], [2.47, -2.49, -0.73], [1.73, -1.62, 0.61], [2.9, -0.29, -1.88], [2.11, 0.54, -0.54], [0.83, -1.2, -2.69], [-1.28, -0.44, -1.95], [-1.57, 2.31, 1.41], [-3.29, 2.06, 0.93]]}

C3=C4 Z: C2 and C5 on the same side

C#CC[SiH2]OCC(=C)C

{"atoms": ["C", "C", "C", "Si", "O", "C", "C", "C", "C", "H", "H", "H", "H", "H", "H", "H", "H", "H", "H", "H", "H"],
 "positions": [[0.73, 2.73, 3.21], [0.81, 1.84, 2.4], [0.87, 0.83, 1.35], [0.44, 1.66, -0.29], [0.54, 0.62, -1.55], [-0.53, -0.24, -1.92], [-0.69, -1.38, -0.95], [-1.85, -1.57, -0.31], [0.5, -2.27, -0.77], [0.68, 3.49, 3.94], [1.86, 0.4, 1.29], [0.16, 0.03, 1.54], [-0.93, 2.2, -0.19], [1.42, 2.73, -0.55], [-1.47, 0.32, -1.99], [-0.29, -0.62, -2.91], [-1.98, -2.39, 0.37], [-2.69, -0.9, -0.46], [0.3, -3.06, -0.05], [0.78, -2.73, -1.72], [1.36, -1.69, -0.43]]}